Calculated conformers (gas phase, atoms numbered as in the SMILES, hydrogens last, from a machine-learned potential, ±0.1 kcal/mol)

C=C(O)/C=C/c1ccc(F)cc1

conformer,shape,ΔE (kcal/mol)
1,C1-C2-O3-H15 -1°; C1-C2-C4-C5 -179°; C4-C5-C6-C7 5°,0.00
2,C1-C2-O3-H15 161°; C1-C2-C4-C5 171°; C4-C5-C6-C7 168°,1.90
3,C1-C2-O3-H15 -3°; C1-C2-C4-C5 -29°; C4-C5-C6-C7 -6°,2.92
4,C1-C2-O3-H15 -164°; C1-C2-C4-C5 39°; C4-C5-C6-C7 16°,4.21

COC(=O)[C@@H]1CCC[C@@H]2CN[C@]21F

conformer,shape,ΔE (kcal/mol)
1,C1-O2-C3-O4 0°; O2-C3-C5-C6 161°; C3 on C5 equatorial; C10 on C9 equatorial; N11 on C12 equatorial; F13 on C12 axial,0.00
2,C1-O2-C3-O4 0°; O2-C3-C5-C6 -43°; C3 on C5 equatorial; C10 on C9 equatorial; N11 on C12 equatorial; F13 on C12 axial,0.50
3,C1-O2-C3-O4 3°; O2-C3-C5-C6 -176°; C3 on C5 equatorial; C10 on C9 equatorial; N11 on C12 equatorial; F13 on C12 axial,5.47
4,C1-O2-C3-O4 -2°; O2-C3-C5-C6 20°; C3 on C5 equatorial; C10 on C9 equatorial; N11 on C12 equatorial; F13 on C12 axial,6.52

COC(=O)[C@@H]1CCC[C@H]2CN[C@@]21F

conformer,shape,ΔE (kcal/mol)
1,C1-O2-C3-O4 4°; O2-C3-C5-C6 -148°; C3 on C5 axial; C10 on C9 equatorial; N11 on C12 equatorial; F13 on C12 axial,0.00
2,C1-O2-C3-O4 -2°; O2-C3-C5-C6 41°; C3 on C5 axial; C10 on C9 equatorial; N11 on C12 equatorial; F13 on C12 axial,1.76
3,C1-O2-C3-O4 4°; O2-C3-C5-C6 -153°,2.45
4,C1-O2-C3-O4 -4°; O2-C3-C5-C6 41°,3.98
5,C1-O2-C3-O4 1°; O2-C3-C5-C6 -55°; C3 on C5 axial; C10 on C9 equatorial; N11 on C12 equatorial; F13 on C12 axial,4.08

COC(=O)C[C@@H](N)CC(C)C

conformer,shape,ΔE (kcal/mol)
1,C1-O2-C3-O4 0°; O2-C3-C5-C6 -174°; C3-C5-C6-N7 61°; C5-C6-N7-H18 61°; C5-C6-C8-C9 178°,0.00
2,C1-O2-C3-O4 0°; O2-C3-C5-C6 102°; C3-C5-C6-N7 64°; C5-C6-N7-H18 70°; C5-C6-C8-C9 -180°,0.68
3,C1-O2-C3-O4 -1°; O2-C3-C5-C6 159°; C3-C5-C6-N7 171°; C5-C6-N7-H18 -179°; C5-C6-C8-C9 179°,0.99
4,C1-O2-C3-O4 0°; O2-C3-C5-C6 -59°; C3-C5-C6-N7 177°; C5-C6-N7-H18 69°; C5-C6-C8-C9 179°,1.56
5,C1-O2-C3-O4 0°; O2-C3-C5-C6 67°; C3-C5-C6-N7 -75°; C5-C6-N7-H18 56°; C5-C6-C8-C9 56°,1.56

CC(=O)N[C@H]1C=C[C@@H](C(N)=O)C=C1

conformer,shape,ΔE (kcal/mol)
1,C1-C2-N4-C5 -179°; C2-N4-C5-C6 -64°; C7-C8-C9-N10 63°; C8-C9-N10-H22 0°; hydrogen bond N10-H···O3 1.91 Å,0.00
2,C1-C2-N4-C5 -176°; C2-N4-C5-C6 108°; C7-C8-C9-N10 -118°; C8-C9-N10-H22 180°; hydrogen bond N4-H···O11 2.14 Å,1.80
3,C1-C2-N4-C5 172°; C2-N4-C5-C6 143°; C7-C8-C9-N10 -125°; C8-C9-N10-H22 0°; hydrogen bond N4-H···O11 2.14 Å,1.86
4,C1-C2-N4-C5 -179°; C2-N4-C5-C6 82°; C7-C8-C9-N10 24°; C8-C9-N10-H22 176°,2.73
5,C1-C2-N4-C5 -172°; C2-N4-C5-C6 94°; C7-C8-C9-N10 102°; C8-C9-N10-H22 -178°,3.22

CC(=O)N[C@H]1C=C[C@H](C(N)=O)C=C1

conformer,shape,ΔE (kcal/mol)
1,C1-C2-N4-C5 174°; C2-N4-C5-C6 153°; C7-C8-C9-N10 -100°; C8-C9-N10-H22 4°,0.00
2,C1-C2-N4-C5 176°; C2-N4-C5-C6 150°; C7-C8-C9-N10 162°; C8-C9-N10-H22 -7°,2.72
3,C1-C2-N4-C5 -176°; C2-N4-C5-C6 93°; C7-C8-C9-N10 146°; C8-C9-N10-H22 -179°,3.05
4,C1-C2-N4-C5 -13°; C2-N4-C5-C6 144°; C7-C8-C9-N10 -26°; C8-C9-N10-H22 -172°,3.57
5,C1-C2-N4-C5 -177°; C2-N4-C5-C6 -63°; C7-C8-C9-N10 -25°; C8-C9-N10-H22 -7°,3.91